## Calculated acidities (isolated molecules, 298.15 K, from a machine-learned potential, ±0.6 kcal/mol)

### C#Cc1[nH]c(OC)c(C(N)=O)c1N

| ion formed | atom | deprotonation enthalpy (kcal/mol) |
| --- | --- | --- |
| C#Cc1[n-]c(OC)c(C(N)=O)c1N | N | 332.2 |
| C#Cc1[nH]c(OC)c(C([NH-])=O)c1N | N | 352.4 |
| C#Cc1[nH]c(OC)c(C(N)=O)c1[NH-] | N | 353.0 |
| [C-]#Cc1[nH]c(OC)c(C(N)=O)c1N | C | 368.8 |

### C#Cc1[nH]ccc1NS(=O)(=O)C1C(C#N)NCC1OC

| ion formed | atom | deprotonation enthalpy (kcal/mol) |
| --- | --- | --- |
| C#Cc1[nH]ccc1[N-]S(=O)(=O)C1C(C#N)NCC1OC | N | 326.3 |
| C#Cc1[n-]ccc1NS(=O)(=O)C1C(C#N)NCC1OC | N | 332.3 |
| C#Cc1[nH]ccc1NS(=O)(=O)[C-]1C(C#N)NCC1OC | C | 347.7 |
| [C-]#Cc1[nH]ccc1NS(=O)(=O)C1C(C#N)NCC1OC | C | 350.9 |
| C#Cc1[nH]ccc1NS(=O)(=O)C1[C-](C#N)NCC1OC | C | 354.4 |
| C#Cc1[nH]ccc1NS(=O)(=O)C1C(C#N)[N-]CC1OC | N | 363.7 |

### C#Cc1[nH]ccc1S

| ion formed | atom | deprotonation enthalpy (kcal/mol) |
| --- | --- | --- |
| C#Cc1[n-]ccc1S | N | 343.8 |
| C#Cc1[nH]ccc1[S-] | S | 344.1 |
| [C-]#Cc1[nH]ccc1S | C | 365.5 |

### C#Cc1[nH]nc(C(=O)OC)c1S

| ion formed | atom | deprotonation enthalpy (kcal/mol) |
| --- | --- | --- |
| C#Cc1[n-]nc(C(=O)OC)c1S | N | 331.8 |
| C#Cc1[nH]nc(C(=O)OC)c1[S-] | S | 338.1 |
| [C-]#Cc1[nH]nc(C(=O)OC)c1S | C | 356.2 |